# Calculated bond lengths and angles (isolated molecules, atoms numbered as in the SMILES, hydrogens last)

## CC(=O)Cc1cc(B(O)O)no1

| bond | length (Å) |
| --- | --- |
| C1-C2 | 1.503 |
| C2=O3 | 1.208 |
| C2-C4 | 1.529 |
| C4-C5 | 1.485 |
| C5:C6 | 1.356 |
| C6:C7 | 1.424 |
| C7-B8 | 1.567 |
| B8-O9 | 1.356 |
| B8-O10 | 1.355 |
| C7:N11 | 1.314 |
| N11:O12 | 1.388 |
| O12:C5 | 1.350 |
| C1-H13 | 1.090 |
| C1-H14 | 1.085 |
| C1-H15 | 1.091 |
| C4-H16 | 1.092 |
| C4-H17 | 1.086 |
| C6-H18 | 1.074 |
| O9-H19 | 0.961 |
| O10-H20 | 0.960 |

| angle | value (degrees) |
| --- | --- |
| C1-C2-O3 | 122.8 |
| C1-C2-C4 | 117.3 |
| O3-C2-C4 | 119.9 |
| C2-C4-C5 | 113.9 |
| C4-C5-C6 | 133.7 |
| C4-C5-O12 | 116.5 |
| C6-C5-O12 | 109.7 |
| C5-C6-C7 | 104.3 |
| C6-C7-B8 | 131.7 |
| C6-C7-N11 | 110.7 |
| B8-C7-N11 | 117.6 |
| C7-B8-O9 | 121.1 |
| C7-B8-O10 | 118.1 |
| O9-B8-O10 | 120.8 |

## CC(=O)Cc1cc(C(N)=O)no1

| bond | length (Å) |
| --- | --- |
| C1-C2 | 1.503 |
| C2=O3 | 1.208 |
| C2-C4 | 1.530 |
| C4-C5 | 1.484 |
| C5:C6 | 1.356 |
| C6:C7 | 1.417 |
| C7-C8 | 1.492 |
| C8-N9 | 1.350 |
| C8=O10 | 1.215 |
| C7:N11 | 1.310 |
| N11:O12 | 1.383 |
| O12:C5 | 1.353 |
| C1-H13 | 1.090 |
| C1-H14 | 1.091 |
| C1-H15 | 1.085 |
| C4-H16 | 1.087 |
| C4-H17 | 1.092 |
| C6-H18 | 1.074 |
| N9-H19 | 1.003 |
| N9-H20 | 1.002 |

| angle | value (degrees) |
| --- | --- |
| C1-C2-O3 | 122.8 |
| C1-C2-C4 | 117.5 |
| O3-C2-C4 | 119.7 |
| C2-C4-C5 | 114.1 |
| C4-C5-C6 | 133.8 |
| C4-C5-O12 | 116.4 |
| C6-C5-O12 | 109.8 |
| C5-C6-C7 | 103.5 |
| C6-C7-C8 | 126.8 |
| C6-C7-N11 | 112.1 |
| C8-C7-N11 | 121.1 |
| C7-C8-N9 | 114.6 |
| C7-C8-O10 | 120.6 |
| N9-C8-O10 | 124.8 |

## CC(=O)Cc1cc([C@@H]2CO2)on1

| bond | length (Å) |
| --- | --- |
| C1-C2 | 1.503 |
| C2=O3 | 1.209 |
| C2-C4 | 1.524 |
| C4-C5 | 1.494 |
| C5:C6 | 1.422 |
| C6:C7 | 1.354 |
| C7-C8 | 1.471 |
| C8-C9 | 1.467 |
| C9-O10 | 1.427 |
| C7:O11 | 1.343 |
| O11:N12 | 1.395 |
| N12:C5 | 1.310 |
| O10-C8 | 1.422 |
| C1-H13 | 1.085 |
| C1-H14 | 1.091 |
| C1-H15 | 1.090 |
| C4-H16 | 1.088 |
| C4-H17 | 1.089 |
| C6-H18 | 1.074 |
| C8-H19 | 1.083 |
| C9-H20 | 1.082 |
| C9-H21 | 1.082 |

| angle | value (degrees) |
| --- | --- |
| C1-C2-O3 | 123.0 |
| C1-C2-C4 | 116.1 |
| O3-C2-C4 | 120.9 |
| C2-C4-C5 | 109.3 |
| C4-C5-C6 | 128.0 |
| C4-C5-N12 | 120.0 |
| C6-C5-N12 | 111.9 |
| C5-C6-C7 | 103.3 |
| C6-C7-C8 | 132.9 |
| C6-C7-O11 | 110.6 |
| C8-C7-O11 | 116.5 |
| C7-C8-C9 | 120.3 |
| C7-C8-O10 | 114.8 |
| C9-C8-O10 | 59.2 |

## CC(=O)Cc1cc(N(C)C)on1

| bond | length (Å) |
| --- | --- |
| C1-C2 | 1.504 |
| C2=O3 | 1.210 |
| C2-C4 | 1.522 |
| C4-C5 | 1.494 |
| C5:C6 | 1.417 |
| C6:C7 | 1.368 |
| C7-N8 | 1.363 |
| N8-C9 | 1.454 |
| N8-C10 | 1.449 |
| C7:O11 | 1.342 |
| O11:N12 | 1.413 |
| N12:C5 | 1.309 |
| C1-H13 | 1.085 |
| C1-H14 | 1.091 |
| C1-H15 | 1.090 |
| C4-H16 | 1.090 |
| C4-H17 | 1.088 |
| C6-H18 | 1.074 |
| C9-H19 | 1.087 |
| C9-H20 | 1.095 |
| C9-H21 | 1.084 |
| C10-H22 | 1.095 |
| C10-H23 | 1.087 |
| C10-H24 | 1.087 |

| angle | value (degrees) |
| --- | --- |
| C1-C2-O3 | 122.8 |
| C1-C2-C4 | 116.2 |
| O3-C2-C4 | 121.0 |
| C2-C4-C5 | 109.4 |
| C4-C5-C6 | 127.5 |
| C4-C5-N12 | 119.6 |
| C6-C5-N12 | 112.8 |
| C5-C6-C7 | 103.1 |
| C6-C7-N8 | 132.6 |
| C6-C7-O11 | 110.3 |
| N8-C7-O11 | 117.0 |
| C7-N8-C9 | 117.6 |
| C7-N8-C10 | 115.0 |
| C9-N8-C10 | 115.3 |